Calculated enthalpies of homolysis (isolated molecules, 298.15 K, ±2 kJ/mol):

CC(C)(C)C1COC(C=O)C1:

bond: radicals formed | enthalpy of homolysis (kJ/mol)
C-H: [CH2]C(C)(C)C1COC(C=O)C1 + [H] (hydrogen atom) | 426.1
C-H: CC(C)(C)C1[CH]C(C=O)OC1 + [H] (hydrogen atom) | 408.3
C-H: CC(C)(C)[C]1COC(C=O)C1 + [H] (hydrogen atom) | 401.3
C-H: CC(C)(C)C1[CH]OC(C=O)C1 + [H] (hydrogen atom) | 391.5
C-H: CC(C)(C)C1COC([C]=O)C1 + [H] (hydrogen atom) | 373.2
C-C: [CH3] (methyl radical) + C[C](C)C1COC(C=O)C1 | 361.7
C-C: C[C](C)C (tert-butyl radical) + O=CC1C[CH]CO1 | 351.4
C-H: CC(C)(C)C1CO[C](C=O)C1 + [H] (hydrogen atom) | 327.1
C-C: CC(C)(C)C1C[CH]OC1 + [CH]=O (formyl radical) | 326.1

NCCC(O)CCl:

O-H: NCCC([O])CCl + [H] (hydrogen atom) | 456.6
C-H: NC[CH]C(O)CCl + [H] (hydrogen atom) | 422.4
N-H: [NH]CCC(O)CCl + [H] (hydrogen atom) | 420.5
C-H: NCCC(O)[CH]Cl + [H] (hydrogen atom) | 413.4
C-O: NCC[CH]CCl + [OH] (hydroxyl radical) | 407.9
C-H: N[CH]CC(O)CCl + [H] (hydrogen atom) | 388.8
C-H: NCC[C](O)CCl + [H] (hydrogen atom) | 376.9
C-C: [CH2]CN + O[CH]CCl | 371.4
C-N: [NH2] (amino radical) + [CH2]CC(O)CCl | 367.9
C-Cl: [CH2]C(O)CCN + [Cl] (chlorine atom) | 360.9
C-C: [CH2]N + [CH2]C(O)CCl | 358.0
C-C: NCC[CH]O + [CH2]Cl | 354.0